Reaction thermochemistry, calculated (gas phase, 298.15 K, ±0.03 eV)

{"reaction": "C1CC2CCNC2N1 + ClCl → ClC12NCCC1CCN2 + Cl", "type": "chlorination of a saturated carbon", "delta_h_ev": -1.594}
{"reaction": "C1CC2CCNC2N1 + ClCl → ClC1CC2CCNC2N1 + Cl", "type": "chlorination of a saturated carbon", "delta_h_ev": -1.560}
{"reaction": "COC(=O)CCCC#N + C → CCCC#N + COC(C)=O", "type": "exchange of groups with methane", "delta_h_ev": 0.140}
{"reaction": "COC(=O)CCCC#N + O → COC(=O)CCCC(N)=O", "type": "addition of water to the C≡N bond", "delta_h_ev": -0.774}
{"reaction": "COC(=O)CCCC#N + O → CO + N#CCCCC(=O)O", "type": "hydrolysis of the C(=O)-O bond", "delta_h_ev": 0.220}
{"reaction": "COC(=O)CCCC#N + C → CCC#N + CCC(=O)OC", "type": "exchange of groups with methane", "delta_h_ev": 0.155}
{"reaction": "C=CCNC(=O)CS + ClCl → C=CC(Cl)NC(=O)CS + Cl", "type": "chlorination of a saturated carbon", "delta_h_ev": -1.305}
{"reaction": "C=CCNC(=O)CS + C=CC=C → O=C(CS)NCC1CC=CCC1", "type": "Diels-Alder reaction with 1,3-butadiene", "delta_h_ev": -1.775}
{"reaction": "C=CCNC(=O)CS + ClCl → C=CCNC(=O)C(S)Cl + Cl", "type": "chlorination of a saturated carbon", "delta_h_ev": -1.093}
{"reaction": "C=CCNC(=O)CS + Cl → CC(Cl)CNC(=O)CS", "type": "addition of hydrogen chloride to the C=C bond", "delta_h_ev": -0.845}
{"reaction": "NCc1cnccc1F + ClCl → NC(Cl)c1cnccc1F + Cl", "type": "chlorination of a saturated carbon", "delta_h_ev": -1.411}
{"reaction": "NCc1cnccc1F + O[N+](=O)[O-] → NCc1cncc([N+](=O)[O-])c1F + O", "type": "nitration of the aromatic ring with nitric acid", "delta_h_ev": -0.927}
{"reaction": "NCc1cnccc1F + ClCl → NCc1c(F)ccnc1Cl + Cl", "type": "chlorination of the aromatic ring", "delta_h_ev": -1.316}
{"reaction": "NCc1cnccc1F + ClCl → NCc1cnc(Cl)cc1F + Cl", "type": "chlorination of the aromatic ring", "delta_h_ev": -1.302}
{"reaction": "C=CC=CC(=C)C + BrBr → C=CC=CC(C)(Br)CBr", "type": "addition of bromine to the C=C bond", "delta_h_ev": -1.059}
{"reaction": "C=CC=CC(=C)C + Cl → C=CC=CC(C)(C)Cl", "type": "addition of hydrogen chloride to the C=C bond", "delta_h_ev": -0.528}
{"reaction": "C=CC=CC(=C)C + C → C=CC=CC=C + CC", "type": "exchange of groups with methane", "delta_h_ev": 0.252}
{"reaction": "C=CC=CC(=C)C + C=CC=C → C=CC1CC=CCC1C(=C)C", "type": "Diels-Alder reaction with 1,3-butadiene", "delta_h_ev": -1.326}
{"reaction": "N#CCCCCC(=O)O + CO → COC(=O)CCCCC#N + O", "type": "esterification with methanol", "delta_h_ev": -0.245}
{"reaction": "N#CCCCCC(=O)O → CCCCC#N + O=C=O", "type": "loss of carbon dioxide", "delta_h_ev": -0.300}
{"reaction": "N#CCCCCC(=O)O + CN → CNC(=O)CCCCC#N + O", "type": "condensation of the acid with methylamine", "delta_h_ev": -0.357}
{"reaction": "N#CCCCCC(=O)O + ClCl → N#CCC(Cl)CCC(=O)O + Cl", "type": "chlorination of a saturated carbon", "delta_h_ev": -1.328}